Conformers, computed (gas phase, atoms numbered as in the SMILES, hydrogens last, ±0.1 kcal/mol):

**c1cnnc(CNc2cnsc2)c1**

{"conformer": "1", "shape": "N4-C5-C6-N7 -137°; C5-C6-N7-C8 76°; C6-N7-C8-C9 170°", "delta_e_kcal_per_mol": 0.00}
{"conformer": "2", "shape": "N4-C5-C6-N7 26°; C5-C6-N7-C8 -166°; C6-N7-C8-C9 168°", "delta_e_kcal_per_mol": 0.37}
{"conformer": "3", "shape": "N4-C5-C6-N7 -48°; C5-C6-N7-C8 -66°; C6-N7-C8-C9 163°", "delta_e_kcal_per_mol": 1.09}
{"conformer": "4", "shape": "N4-C5-C6-N7 -108°; C5-C6-N7-C8 -178°; C6-N7-C8-C9 -171°", "delta_e_kcal_per_mol": 1.56}
{"conformer": "5", "shape": "N4-C5-C6-N7 -25°; C5-C6-N7-C8 165°; C6-N7-C8-C9 21°", "delta_e_kcal_per_mol": 1.57}

**CCc1cc(N)nc(Cl)c1C**

{"conformer": "1", "shape": "C1-C2-C3-C4 101°; C4-C5-N6-H18 -29°", "delta_e_kcal_per_mol": 0.00}
{"conformer": "2", "shape": "C1-C2-C3-C4 -4°; C4-C5-N6-H18 -30°", "delta_e_kcal_per_mol": 0.65}

**CNc1ncsn1**

{"conformer": "1", "shape": "C1-N2-C3-N4 168°", "delta_e_kcal_per_mol": 0.00}
{"conformer": "2", "shape": "C1-N2-C3-N4 21°", "delta_e_kcal_per_mol": 1.24}

**C#C[C@H](OC)[C@@H](C)c1cc([C@H](C)CS(C)(=O)=O)c(CCO)nn1**

{"conformer": "1", "shape": "C2-C3-O4-C5 66°; C2-C3-C6-C7 -63°; C3-C6-C8-C9 -76°; C9-C10-C11-C12 -112°; C10-C11-C13-S14 -71°; hydrogen bond O21-H···N22 2.04 Å", "delta_e_kcal_per_mol": 0.00}
{"conformer": "2", "shape": "C2-C3-O4-C5 170°; C2-C3-C6-C7 -60°; C3-C6-C8-C9 -80°; C9-C10-C11-C12 -112°; C10-C11-C13-S14 -71°; hydrogen bond O21-H···N22 2.04 Å", "delta_e_kcal_per_mol": 0.39}
{"conformer": "3", "shape": "C2-C3-O4-C5 -61°; C2-C3-C6-C7 -179°; C3-C6-C8-C9 -58°; C9-C10-C11-C12 29°; C10-C11-C13-S14 53°; hydrogen bond O21-H···N22 2.11 Å", "delta_e_kcal_per_mol": 2.01}
{"conformer": "4", "shape": "C2-C3-O4-C5 -56°; C2-C3-C6-C7 -66°; C3-C6-C8-C9 -69°; C9-C10-C11-C12 29°; C10-C11-C13-S14 -159°; hydrogen bond O21-H···N22 2.13 Å", "delta_e_kcal_per_mol": 2.89}
{"conformer": "5", "shape": "C2-C3-O4-C5 169°; C2-C3-C6-C7 -54°; C3-C6-C8-C9 -72°; C9-C10-C11-C12 61°; C10-C11-C13-S14 -162°; hydrogen bond O21-H···N22 2.09 Å", "delta_e_kcal_per_mol": 3.75}